Computed proton affinities (gas phase, 298.15 K, from a machine-learned potential, ±2 kJ/mol)

**CC(=O)OCC(=O)c1cccc(CO)c1**

ion formed,atom,proton affinity (kJ/mol)
CC(=O)OCC(=[OH+])c1cccc(CO)c1,O,892.0
CC(=O)OCC(=O)c1cccc(C[OH2+])c1,O,843.1

**CNC(=O)C(N)c1ccc(C)cc1**

ion formed,atom,proton affinity (kJ/mol)
CNC(=O)C([NH3+])c1ccc(C)cc1,N,957.5
CNC(=[OH+])C(N)c1ccc(C)cc1,O,948.6

**C#Cc1cncc(F)c1**

ion formed,atom,proton affinity (kJ/mol)
C#Cc1c[nH+]cc(F)c1,N,896.5

**O=Cc1cc(Cc2ccccc2)ccc1Cl**

ion formed,atom,proton affinity (kJ/mol)
[OH+]=Cc1cc(Cc2ccccc2)ccc1Cl,O,856.8

**COC(=O)C(N)C(=O)NCCO**

ion formed,atom,proton affinity (kJ/mol)
COC(=O)C([NH3+])C(=O)NCCO,N,947.5
COC(=O)C(N)C(=[OH+])NCCO,O,938.7

**NC(Br)C(=O)OCBr**

ion formed,atom,proton affinity (kJ/mol)
[NH3+]C(Br)C(=O)OCBr,N,842.7
NC(Br)C(=[OH+])OCBr,O,804.7

**COC(=O)COC(=O)C(N)S(C)(=O)=O**

ion formed,atom,proton affinity (kJ/mol)
COC(=O)COC(=O)C([NH3+])S(C)(=O)=O,N,897.2
COC(=[OH+])COC(=O)C(N)S(C)(=O)=O,O,889.0
COC(=O)COC(=O)C(N)S(C)(=O)=[OH+],O,878.0
COC(=O)COC(=[OH+])C(N)S(C)(=O)=O,O,844.7

**CC(=O)C1CC(C(N)=O)CO1**

ion formed,atom,proton affinity (kJ/mol)
CC(=O)C1CC(C(N)=[OH+])CO1,O,932.9
CC(=O)C1CC(C(N)=O)C[OH+]1,O,864.6